Bond lengths and angles, computed (gas phase, atoms numbered as in the SMILES, hydrogens last)

CC(=O)c1cccc(-c2ccccc2)c1

bond	length (Å)
C1-C2	1.508
C2=O3	1.215
C2-C4	1.496
C4:C5	1.394
C5:C6	1.390
C6:C7	1.388
C7:C8	1.400
C8-C9	1.479
C9:C10	1.397
C10:C11	1.389
C11:C12	1.391
C12:C13	1.390
C13:C14	1.389
C8:C15	1.393
C15:C4	1.395
C14:C9	1.397

angle	value (degrees)
C1-C2-O3	120.9
C1-C2-C4	118.5
O3-C2-C4	120.6
C2-C4-C5	122.1
C2-C4-C15	118.2
C5-C4-C15	119.6
C4-C5-C6	119.8
C5-C6-C7	120.2
C6-C7-C8	120.8
C7-C8-C9	120.8
C7-C8-C15	118.5
C9-C8-C15	120.7
C8-C9-C10	120.5
C8-C9-C14	120.9

C=C[C@H]1CCC[C@H](C#N)O1

bond	length (Å)
C1=C2	1.330
C2-C3	1.494
C3-C4	1.525
C4-C5	1.525
C5-C6	1.523
C6-C7	1.527
C7-C8	1.484
C8#N9	1.156
C7-O10	1.409
O10-C3	1.427

angle	value (degrees)
C1-C2-C3	125.2
C2-C3-C4	112.0
C2-C3-O10	108.6
C4-C3-O10	110.5
C3-C4-C5	110.4
C4-C5-C6	109.6
C5-C6-C7	110.3
C6-C7-C8	110.3
C6-C7-O10	112.1
C8-C7-O10	110.8
C7-C8-N9	178.5
C7-O10-C3	113.3

C=C[C@H]1CCC[C@@H](C#N)O1

bond	length (Å)
C1=C2	1.330
C2-C3	1.494
C3-C4	1.525
C4-C5	1.524
C5-C6	1.523
C6-C7	1.525
C7-C8	1.469
C8#N9	1.155
C7-O10	1.412
O10-C3	1.423

angle	value (degrees)
C1-C2-C3	124.8
C2-C3-C4	112.1
C2-C3-O10	108.7
C4-C3-O10	110.4
C3-C4-C5	110.3
C4-C5-C6	110.0
C5-C6-C7	109.0
C6-C7-C8	111.3
C6-C7-O10	111.8
C8-C7-O10	107.2
C7-C8-N9	177.7
C7-O10-C3	111.5

FC(F)[C@H]1CCC[C@H](CN[C@@H]2CCCOC2)C1

bond	length (Å)
F1-C2	1.364
C2-F3	1.363
C2-C4	1.504
C4-C5	1.526
C5-C6	1.524
C6-C7	1.526
C7-C8	1.533
C8-C9	1.532
C9-N10	1.466
N10-C11	1.463
C11-C12	1.528
C12-C13	1.526
C13-C14	1.518
C14-O15	1.420
O15-C16	1.417
C8-C17	1.533
C17-C4	1.529
C16-C11	1.528

angle	value (degrees)
F1-C2-F3	106.4
F1-C2-C4	110.7
F3-C2-C4	110.7
C2-C4-C5	110.5
C2-C4-C17	109.9
C5-C4-C17	110.4
C4-C5-C6	110.4
C5-C6-C7	111.1
C6-C7-C8	114.1
C7-C8-C9	114.8
C7-C8-C17	111.0
C9-C8-C17	113.3
C8-C9-N10	115.9
C9-N10-C11	114.4

FC(F)[C@H]1CCC[C@@H](CN[C@@H]2CCCOC2)C1

bond	length (Å)
F1-C2	1.363
C2-F3	1.362
C2-C4	1.507
C4-C5	1.527
C5-C6	1.524
C6-C7	1.525
C7-C8	1.526
C8-C9	1.529
C9-N10	1.463
N10-C11	1.456
C11-C12	1.528
C12-C13	1.525
C13-C14	1.518
C14-O15	1.416
O15-C16	1.414
C8-C17	1.526
C17-C4	1.526
C16-C11	1.522

angle	value (degrees)
F1-C2-F3	106.6
F1-C2-C4	110.7
F3-C2-C4	111.1
C2-C4-C5	110.5
C2-C4-C17	112.1
C5-C4-C17	111.0
C4-C5-C6	110.5
C5-C6-C7	111.0
C6-C7-C8	111.7
C7-C8-C9	112.2
C7-C8-C17	110.4
C9-C8-C17	111.0
C8-C9-N10	112.6
C9-N10-C11	115.2